**Ladder of single atoms of Be and O, Be11O6, computed**

Start (Å):
O (-0.10, 0.02, -0.01); O (-0.01, 1.21, -0.00); Be (-0.04, 2.64, -0.05); Be (-0.03, 3.94, 0.08); Be (-0.02, 5.14, -0.01); Be (0.03, 6.57, -0.03); O (0.03, 7.81, 0.05); O (2.82, 0.02, -0.14); Be (2.64, 1.32, 0.04); O (2.72, 2.55, 0.05); Be (2.73, 3.89, 0.07); Be (2.70, 5.23, -0.07); Be (2.76, 6.44, -0.01); O (2.79, 7.80, -0.04); Be (1.35, 1.49, -0.09); Be (1.42, 4.15, 0.15); Be (1.39, 6.69, -0.00)

Relaxed: Be11O6
Energy released: 5478 kJ/mol, ±2%